Electron affinities of radicals, calculated (isolated molecules, 298.15 K, machine-learned potential, ±2 kJ/mol):

radical	anion	electron affinity (kJ/mol)
O=C[CH]c1ccncc1	O=C[CH-]c1ccncc1	249